Computed positions (pm), a relaxed molecule. Atoms in the order of the SMILES, hydrogens last

atom x y z
C1 76.1 -96.6 -118.5
N2 -40.2 -65.1 -37.4
C3 -161.8 -91.6 -112.0
C4 -38.9 70.4 18.6
N5 -34.0 182.2 -74.5
C6 74.7 86.6 118.5
C7 79.8 -26.4 218.4
F8 174.4 3.3 316.2
H9 82.1 -36.6 -210.5
H10 167.7 -81.8 -61.6
H11 71.3 -201.3 -147.6
H12 -248.5 -69.4 -49.9
H13 -165.3 -196.9 -139.2
H14 -169.4 -33.0 -204.8
H15 -133.4 79.3 72.7
H16 52.7 183.0 -126.6
H17 -110.1 179.2 -140.9
H18 170.5 94.2 66.7
H19 60.0 180.6 171.5
H20 108.3 -120.8 172.6
H21 -16.2 -39.3 268.3

Bonds of each atom but hydrogen, with their lengths:
C1: N2 145.2, H9 110.0, H10 108.8, H11 108.8
N2: C1 145.2, C3 145.1, C4 146.6
C3: N2 145.1, H12 108.9, H13 108.8, H14 110.0
C4: N2 146.6, N5 145.6, C6 152.1, H15 109.3
N5: C4 145.6, H16 101.2, H17 101.0
C6: C4 152.1, C7 150.9, H18 109.2, H19 108.9
C7: C6 150.9, F8 139.3, H20 108.7, H21 109.0
F8: C7 139.3

SMILES: CN(C)[C@H](N)CCF